## Calculated conformers of CC(C)(C)[C@H]1CC[C@@H](C(/C=N/O)=C/CCCc2ccno2)O1 (gas phase, atoms numbered as in the SMILES, hydrogens last, machine-learned potential, ±0.4 kJ/mol)

| conformer | shape | ΔE (kJ/mol) |
| --- | --- | --- |
| 1 | C1-C2-C5-C6 -175°; C7-C8-C9-C10 -76°; C8-C9-C10-N11 -2°; C10-N11-O12-H39 -178°; C9-C13-C14-C15 -124° | 0.0 |
| 2 | C1-C2-C5-C6 59°; C7-C8-C9-C10 -69°; C8-C9-C10-N11 -2°; C10-N11-O12-H39 177°; C9-C13-C14-C15 -78° | 7.2 |
| 3 | C1-C2-C5-C6 -176°; C7-C8-C9-C10 -75°; C8-C9-C10-N11 0°; C10-N11-O12-H39 180°; C9-C13-C14-C15 -122° | 8.6 |
| 4 | C1-C2-C5-C6 66°; C7-C8-C9-C10 -73°; C8-C9-C10-N11 -2°; C10-N11-O12-H39 -180°; C9-C13-C14-C15 -87° | 8.7 |
| 5 | C1-C2-C5-C6 -175°; C7-C8-C9-C10 -159°; C8-C9-C10-N11 3°; C10-N11-O12-H39 -179°; C9-C13-C14-C15 -122° | 9.0 |